Calculated bond dissociation enthalpies (isolated molecules, 298.15 K, some bonds left out, machine-learned potential, ±0.02 eV)

**CSCC(O)=Cc1ccc(C#N)cc1**

bond: radicals formed | bond dissociation enthalpy (eV)
- C-S: C[S] + [CH2]C(O)=Cc1ccc(C#N)cc1 | 2.690
- C-S: [CH3] + N#Cc1ccc(C=C(O)C[S])cc1 | 3.291
- O-H: CSCC([O])=Cc1ccc(C#N)cc1 + [H] | 3.428
- C-H: CS[CH]C(O)=Cc1ccc(C#N)cc1 + [H] | 3.531
- C-H: [CH2]SCC(O)=Cc1ccc(C#N)cc1 + [H] | 4.139
- C-C: [CH2]SC + N#Cc1ccc(C=[C]O)cc1 | 4.234
- C-H: CSCC(O)=[C]c1ccc(C#N)cc1 + [H] | 4.690
- C-O: CSC[C]=Cc1ccc(C#N)cc1 + [OH] | 4.871
- C-H: CSCC(O)=Cc1[c]cc(C#N)cc1 + [H] | 4.909
- C-H: CSCC(O)=Cc1c[c]c(C#N)cc1 + [H] | 4.948
- C-C: [CH]=C(O)CSC + N#Cc1cc[c]cc1 | 5.286
- C-C: CSCC(O)=Cc1cc[c]cc1 + [C]#N | 5.854

**CC(C)C1CCC(=O)C(N)C1**

- C-H: CC(C)C1CCC(=O)[C](N)C1 + [H] | 3.227
- C-N: CC(C)C1C[CH]C(=O)CC1 + [NH2] | 3.428
- C-C: C[CH]C + NC1C[CH]CCC1=O | 3.712
- C-C: [CH3] + C[CH]C1CCC(=O)C(N)C1 | 3.776
- C-H: CC(C)C1C[CH]C(=O)C(N)C1 + [H] | 3.979
- C-H: C[C](C)C1CCC(=O)C(N)C1 + [H] | 4.182
- C-H: CC(C)[C]1CCC(=O)C(N)C1 + [H] | 4.205
- C-H: CC(C)C1[CH]CC(=O)C(N)C1 + [H] | 4.262
- C-H: CC(C)C1[CH]C(N)C(=O)CC1 + [H] | 4.280
- N-H: CC(C)C1CCC(=O)C([NH])C1 + [H] | 4.363
- C-H: [CH2]C(C)C1CCC(=O)C(N)C1 + [H] | 4.389

**CC(=O)c1ncc(C(N)=O)cn1**

- C-C: [CH3] + NC(=O)c1cnc([C]=O)nc1 | 3.741
- C-C: C[C]=O + NC(=O)c1cn[c]nc1 | 3.951
- C-H: [CH2]C(=O)c1ncc(C(N)=O)cn1 + [H] | 4.153
- C-N: CC(=O)c1ncc([C]=O)cn1 + [NH2] | 4.323
- C-C: CC(=O)c1nc[c]cn1 + N[C]=O | 4.373
- C-H: CC(=O)c1n[c]c(C(N)=O)cn1 + [H] | 4.498
- N-H: CC(=O)c1ncc(C([NH])=O)cn1 + [H] | 4.838

**O=C(O)CCO[N+](=O)[O-]**

- N-O: [O]CCC(=O)O + O=[N+][O-] | 1.776
- C-O: [CH2]CC(=O)O + [O][N+](=O)[O-] | 3.557
- C-C: [CH2]C(=O)O + [CH2]O[N+](=O)[O-] | 3.714
- C-C: O=[C]O + [CH2]CO[N+](=O)[O-] | 4.014
- C-H: O=C(O)[CH]CO[N+](=O)[O-] + [H] | 4.179
- C-O: O=[C]CCO[N+](=O)[O-] + [OH] | 4.773
- O-H: [O]C(=O)CCO[N+](=O)[O-] + [H] | 4.818

**CC(=O)Nc1cccc(C(=O)O)c1CN**

- C-N: [CH2]c1c(NC(C)=O)cccc1C(=O)O + [NH2] | 3.368
- C-H: CC(=O)Nc1cccc(C(=O)O)c1[CH]N + [H] | 3.699
- C-N: C[C]=O + [NH]c1cccc(C(=O)O)c1CN | 3.733
- C-C: [CH3] + NCc1c(N[C]=O)cccc1C(=O)O | 3.833
- C-H: [CH2]C(=O)Nc1cccc(C(=O)O)c1CN + [H] | 4.245
- C-C: CC(=O)Nc1[c]c(C(=O)O)ccc1 + [CH2]N | 4.253
- N-H: CC(=O)[N]c1cccc(C(=O)O)c1CN + [H] | 4.314
- N-H: CC(=O)Nc1cccc(C(=O)O)c1C[NH] + [H] | 4.404
- C-C: CC(=O)Nc1ccc[c]c1CN + O=[C]O | 4.523
- O-H: CC(=O)Nc1cccc(C([O])=O)c1CN + [H] | 4.717
- C-N: CC([NH])=O + NCc1[c]cccc1C(=O)O | 4.801
- C-H: CC(=O)Nc1c[c]cc(C(=O)O)c1CN + [H] | 4.898
- C-H: CC(=O)Nc1[c]ccc(C(=O)O)c1CN + [H] | 4.914
- C-H: CC(=O)Nc1cc[c]c(C(=O)O)c1CN + [H] | 4.943

**CC(=O)N(C)CP(C)C**

- C-P: [CH2]N(C)C(C)=O + C[P]C | 2.783
- C-P: C[P]CN(C)C(C)=O + [CH3] | 3.238
- C-N: C[N]C(C)=O + [CH2]P(C)C | 3.639
- C-N: CC(=O)[N]CP(C)C + [CH3] | 3.651
- C-C: [CH3] + CN([C]=O)CP(C)C | 3.736
- C-N: C[C]=O + C[N]CP(C)C | 3.868
- C-H: CC(=O)N(C)[CH]P(C)C + [H] | 3.874
- C-H: [CH2]N(CP(C)C)C(C)=O + [H] | 3.986
- C-H: [CH2]P(C)CN(C)C(C)=O + [H] | 4.192
- C-H: [CH2]C(=O)N(C)CP(C)C + [H] | 4.287

**C=CCCN=O**

- C-N: [CH2]CC=C + [N]=O | 1.745
- C-C: [CH2]C=C + [CH2]N=O | 1.973
- C-H: C=CC[CH]N=O + [H] | 3.001
- C-H: C=C[CH]CN=O + [H] | 3.694
- C-C: [CH]=C + [CH2]CN=O | 4.299
- C-H: C=[C]CCN=O + [H] | 4.685
- C-H: [CH]=CCCN=O + [H] | 4.841

**C#CCC(=O)C=CC(O)c1ccc([N+](=O)[O-])cc1**

- C-H: C#CCC(=O)C=C[C](O)c1ccc([N+](=O)[O-])cc1 + [H] | 2.724
- C-C: C#CCC(=O)C=C[CH]O + O=[N+]([O-])c1cc[c]cc1 | 3.098
- C-O: C#CCC(=O)C=C[CH]c1ccc([N+](=O)[O-])cc1 + [OH] | 3.115
- C-C: C#C[CH2] + O=[C]C=CC(O)c1ccc([N+](=O)[O-])cc1 | 3.123
- C-N: C#CCC(=O)C=CC(O)c1cc[c]cc1 + O=[N+][O-] | 3.193
- C-H: C#C[CH]C(=O)C=CC(O)c1ccc([N+](=O)[O-])cc1 + [H] | 3.614
- C-C: [CH]=CC(=O)CC#C + O=[N+]([O-])c1ccc([CH]O)cc1 | 3.656
- C-C: C#CC[C]=O + [CH]=CC(O)c1ccc([N+](=O)[O-])cc1 | 4.225
- C-H: C#CCC(=O)C=[C]C(O)c1ccc([N+](=O)[O-])cc1 + [H] | 4.668
- O-H: C#CCC(=O)C=CC([O])c1ccc([N+](=O)[O-])cc1 + [H] | 4.686
- C-H: C#CCC(=O)[C]=CC(O)c1ccc([N+](=O)[O-])cc1 + [H] | 4.721
- C-H: C#CCC(=O)C=CC(O)c1[c]cc([N+](=O)[O-])cc1 + [H] | 4.942
- C-H: C#CCC(=O)C=CC(O)c1c[c]c([N+](=O)[O-])cc1 + [H] | 5.000
- C-C: [C]#C + [CH2]C(=O)C=CC(O)c1ccc([N+](=O)[O-])cc1 | 5.080
- C-H: [C]#CCC(=O)C=CC(O)c1ccc([N+](=O)[O-])cc1 + [H] | 5.813